Computed conformers (isolated molecules, atoms numbered as in the SMILES, hydrogens last, machine-learned potential, ±0.1 kcal/mol)

**NCc1cscc1O**

| conformer | shape | relative energy (kcal/mol) |
| --- | --- | --- |
| 1 | H9-N1-C2-C3 -173°; N1-C2-C3-C4 -138°; C6-C7-O8-H15 161°; hydrogen bond O8-H···N1 1.93 Å | 0.00 |
| 2 | H9-N1-C2-C3 -60°; N1-C2-C3-C4 -113°; C6-C7-O8-H15 -3° | 4.39 |
| 3 | H9-N1-C2-C3 -70°; N1-C2-C3-C4 -12°; C6-C7-O8-H15 0° | 5.07 |
| 4 | H9-N1-C2-C3 -56°; N1-C2-C3-C4 -103°; C6-C7-O8-H15 -158° | 6.13 |
| 5 | H9-N1-C2-C3 64°; N1-C2-C3-C4 -100°; C6-C7-O8-H15 0° | 6.51 |

**Nc1cscc1CO**

| conformer | shape | relative energy (kcal/mol) |
| --- | --- | --- |
| 1 | H9-N1-C2-C3 18°; C5-C6-C7-O8 -123°; C6-C7-O8-H15 59°; hydrogen bond N1-H···O8 2.30 Å | 0.00 |
| 2 | H9-N1-C2-C3 -17°; C5-C6-C7-O8 124°; C6-C7-O8-H15 175°; hydrogen bond N1-H···O8 2.26 Å | 1.27 |
| 3 | H9-N1-C2-C3 -4°; C5-C6-C7-O8 -116°; C6-C7-O8-H15 -50° | 1.72 |
| 4 | H9-N1-C2-C3 14°; C5-C6-C7-O8 -3°; C6-C7-O8-H15 175° | 3.57 |

**Nc1cscc1Cc1ccccc1**

| conformer | shape | relative energy (kcal/mol) |
| --- | --- | --- |
| 1 | H14-N1-C2-C3 15°; C5-C6-C7-C8 -116°; C6-C7-C8-C9 -133° | 0.00 |
| 2 | H14-N1-C2-C3 19°; C5-C6-C7-C8 3°; C6-C7-C8-C9 -95° | 1.38 |
| 3 | H14-N1-C2-C3 22°; C5-C6-C7-C8 88°; C6-C7-C8-C9 -129° | 2.43 |
| 4 | H14-N1-C2-C3 138°; C5-C6-C7-C8 63°; C6-C7-C8-C9 -117° | 3.04 |